## Tautomers (computed, gas phase, 298.15 K, ±0.014 to 0.03 eV)

{"tautomer_a": "O=Cc1c[nH]cn1", "tautomer_b": "O=CC1C=NC=N1", "delta_h_a_to_b_ev": 0.994, "delta_g_a_to_b_ev": 0.961}
{"tautomer_a": "O=Cc1c[nH]cn1", "tautomer_b": "O=Cc1cnc[nH]1", "delta_h_a_to_b_ev": -0.074, "delta_g_a_to_b_ev": -0.070}
{"tautomer_a": "O=Cc1c[nH]cn1", "tautomer_b": "OC=C1C=NC=N1", "delta_h_a_to_b_ev": 0.629, "delta_g_a_to_b_ev": 0.639}
{"tautomer_a": "COC(=O)C(N)C(=O)NCBr", "tautomer_b": "COC(O)=C(N)C(=O)NCBr", "delta_h_a_to_b_ev": 0.342, "delta_g_a_to_b_ev": 0.380}
{"tautomer_a": "COC(=O)C(N)C(=O)NCBr", "tautomer_b": "COC(O)C(=N)C(=O)NCBr", "delta_h_a_to_b_ev": 0.904, "delta_g_a_to_b_ev": 0.924}
{"tautomer_a": "COC(=O)C(N)C(=O)NCBr", "tautomer_b": "COC(O)=C(N)C(O)=NCBr", "delta_h_a_to_b_ev": 0.854, "delta_g_a_to_b_ev": 0.897}
{"tautomer_a": "COC(=O)C(N)C(=O)NCBr", "tautomer_b": "COC(O)C(=N)C(O)=NCBr", "delta_h_a_to_b_ev": 1.435, "delta_g_a_to_b_ev": 1.472}
{"tautomer_a": "CC(=O)Oc1cc(C(C)=O)c([N+](=O)[O-])o1", "tautomer_b": "C=C(O)c1cc(OC(C)=O)oc1[N+](=O)[O-]", "delta_h_a_to_b_ev": 0.299, "delta_g_a_to_b_ev": 0.333}
{"tautomer_a": "CC(=O)Oc1cc(C(C)=O)c([N+](=O)[O-])o1", "tautomer_b": "C=C(O)Oc1cc(C(C)=O)c([N+](=O)[O-])o1", "delta_h_a_to_b_ev": 1.120, "delta_g_a_to_b_ev": 1.133}
{"tautomer_a": "CC(=O)Oc1cc(C(C)=O)c([N+](=O)[O-])o1", "tautomer_b": "C=C(O)Oc1cc(C(=C)O)c([N+](=O)[O-])o1", "delta_h_a_to_b_ev": 1.434, "delta_g_a_to_b_ev": 1.488}
{"tautomer_a": "Cc1ccc(CSC(=O)CC(C)(C)C)cc1", "tautomer_b": "Cc1ccc(CSC(O)=CC(C)(C)C)cc1", "delta_h_a_to_b_ev": 0.865, "delta_g_a_to_b_ev": 0.844}
{"tautomer_a": "Cc1cocc1S", "tautomer_b": "CC1=COCC1=S", "delta_h_a_to_b_ev": 0.110, "delta_g_a_to_b_ev": 0.149}
{"tautomer_a": "CC(=O)CC(C)(O)O", "tautomer_b": "CC(O)=CC(C)(O)O", "delta_h_a_to_b_ev": 0.431, "delta_g_a_to_b_ev": 0.435}
{"tautomer_a": "CC(=O)CC(C)(O)O", "tautomer_b": "C=C(O)CC(C)(O)O", "delta_h_a_to_b_ev": 0.527, "delta_g_a_to_b_ev": 0.550}
{"tautomer_a": "COC(=O)C1CCC(CO)CC1", "tautomer_b": "COC(O)=C1CCC(CO)CC1", "delta_h_a_to_b_ev": 1.211, "delta_g_a_to_b_ev": 1.187}
{"tautomer_a": "O=C(NCC1CC1)OCF", "tautomer_b": "OC(=NCC1CC1)OCF", "delta_h_a_to_b_ev": 0.820, "delta_g_a_to_b_ev": 0.825}